# Geometry and vibrations, calculated (isolated molecules, Å, at the energy minimum)

## CS[C@@H]1CC[C@@H]1c1ccccc1, C11H14S

Vibrational wavenumbers, cm⁻¹: 51, 77, 88, 134, 164, 188, 206, 242, 304, 366, 389, 413, 514, 602, 628, 661, 697, 710, 743, 750, 778, 856, 890, 912, 924, 944, 974, 980, 985, 991, 1004, 1017, 1029, 1053, 1060, 1093, 1112, 1172, 1198, 1202, 1223, 1234, 1247, 1266, 1274, 1298, 1324, 1350, 1357, 1393, 1473, 1484, 1485, 1491, 1503, 1535, 1630, 1653, 3040, 3043, 3065, 3074, 3081, 3123, 3132, 3141, 3146, 3166, 3181, 3192, 3204, 3211
Zero-point energy: 138.8 kcal/mol
Entropy at 298.15 K (vibrations below 60 cm^-1 counted as 60): 442.5 J/(mol K)
Rotational constants (GHz): 1.374, 0.616, 0.527

26
CS[C@@H]1CC[C@@H]1c1ccccc1
C -1.049 0.682 -1.534
H 3.141 -0.867 1.563
H -0.987 -2.179 -2.075
H 0.738 -2.479 -2.338
H -1.978 2.633 -1.851
C -0.799 1.065 -0.033
C -0.700 -0.685 1.746
C -0.239 2.415 -0.526
C -0.982 2.192 -1.860
H -1.781 -0.632 1.800
H -1.785 1.236 0.406
S 0.290 -0.165 -2.381
H 1.910 -2.374 3.092
H -0.489 3.296 0.060
H -0.473 2.472 -2.780
H 0.838 2.374 -0.671
H -0.562 -2.242 3.215
C -0.015 -1.595 2.543
H 1.922 0.729 0.147
C 1.372 0.088 0.821
H -1.983 0.162 -1.743
C 2.062 -0.820 1.616
C -0.020 0.161 0.867
H 0.177 -1.944 -0.743
C 1.372 -1.668 2.475
C 0.019 -1.854 -1.815

## NS(=O)(=O)c1nnc(/N=C/c2nn[nH]n2)s1, C4H4N8O2S2

Vibrational wavenumbers, cm⁻¹: 17, 30, 42, 56, 101, 125, 150, 177, 226, 260, 297, 323, 354, 363, 439, 467, 498, 519, 580, 608, 632, 636, 643, 690, 733, 740, 768, 794, 891, 905, 1004, 1044, 1061, 1100, 1112, 1114, 1130, 1211, 1218, 1234, 1272, 1309, 1389, 1426, 1439, 1452, 1490, 1545, 1601, 1686, 3122, 3536, 3648, 3648
Zero-point energy: 75.6 kcal/mol
Entropy at 298.15 K (vibrations below 60 cm^-1 counted as 60): 506.5 J/(mol K)
Rotational constants (GHz): 2.012, 0.149, 0.143

20
NS(=O)(=O)c1nnc(/N=C/c2nn[nH]n2)s1
N 2.438 0.434 -3.790
N 0.481 -0.768 0.703
N 1.349 2.311 -3.261
S -1.681 0.600 0.883
N 0.240 0.935 -0.973
C -1.322 -0.667 1.977
O -3.342 -2.092 2.676
N -0.188 -1.273 1.777
N -1.509 -1.994 4.307
S -2.434 -1.174 3.266
H -1.104 -2.827 3.904
H 2.133 3.264 -4.888
H -0.833 -1.411 4.780
C 1.593 1.047 -2.925
O -2.867 0.019 3.904
C -0.183 0.197 0.125
C 1.046 0.348 -1.772
N 2.740 1.322 -4.696
N 2.079 2.415 -4.350
H 1.365 -0.685 -1.644

## NS(=O)(=O)c1nnc(/N=C\c2nn[nH]n2)s1, C4H4N8O2S2

Vibrational wavenumbers, cm⁻¹: 18, 26, 37, 72, 98, 115, 164, 193, 234, 275, 295, 317, 360, 416, 455, 507, 528, 541, 570, 610, 612, 639, 662, 687, 706, 740, 760, 788, 862, 903, 974, 1045, 1058, 1100, 1103, 1112, 1113, 1202, 1213, 1223, 1271, 1312, 1402, 1436, 1450, 1460, 1494, 1533, 1601, 1716, 3166, 3531, 3642, 3644
Zero-point energy: 75.8 kcal/mol
Entropy at 298.15 K (vibrations below 60 cm^-1 counted as 60): 501.1 J/(mol K)
Rotational constants (GHz): 1.013, 0.245, 0.221

20
NS(=O)(=O)c1nnc(/N=C\c2nn[nH]n2)s1
N 1.205 -2.152 3.347
N -1.119 0.779 0.712
N 0.641 1.280 2.224
N -1.968 1.330 -3.492
H 1.329 0.398 3.906
H 0.800 -3.570 0.674
N 0.763 -1.606 1.229
N 0.893 -2.900 1.420
S 1.041 1.548 -0.451
N -1.390 0.770 -0.629
H -2.558 0.579 -3.161
O 0.307 2.273 -3.531
S -0.411 1.119 -3.113
H -2.316 2.246 -3.244
C -0.368 1.131 -1.341
C 0.973 0.248 2.893
C 0.112 1.135 0.946
N 1.152 -3.263 2.666
O -0.044 -0.191 -3.522
C 0.960 -1.152 2.464

## COc1cc(B(O)O)c(O[C@@H]2C[C@@H]3C[C@H]4CCN[C@@H]4C[C@H]3C2)s1, C16H24BNO4S

Vibrational wavenumbers, cm⁻¹: 12, 18, 31, 56, 71, 81, 88, 91, 116, 119, 128, 169, 187, 216, 236, 246, 281, 312, 313, 328, 347, 350, 372, 393, 425, 459, 464, 500, 518, 526, 539, 551, 567, 586, 614, 662, 682, 689, 704, 714, 729, 763, 789, 794, 810, 813, 857, 864, 887, 905, 918, 945, 950, 974, 989, 1021, 1026, 1035, 1043, 1048, 1075, 1084, 1092, 1103, 1111, 1134, 1146, 1148, 1154, 1165, 1173, 1178, 1184, 1210, 1216, 1222, 1243, 1253, 1253, 1266, 1281, 1301, 1308, 1314, 1323, 1325, 1326, 1335, 1342, 1354, 1370, 1373, 1383, 1386, 1394, 1399, 1406, 1422, 1443, 1470, 1475, 1482, 1490, 1494, 1497, 1500, 1502, 1516, 1522, 1570, 1604, 2981, 2999, 3004, 3016, 3027, 3028, 3028, 3035, 3045, 3054, 3060, 3061, 3072, 3076, 3095, 3098, 3100, 3112, 3115, 3167, 3234, 3495, 3768, 3858
Zero-point energy: 249.8 kcal/mol
Entropy at 298.15 K (vibrations below 60 cm^-1 counted as 60): 644.6 J/(mol K)
Rotational constants (GHz): 0.517, 0.109, 0.102

47
COc1cc(B(O)O)c(O[C@@H]2C[C@@H]3C[C@H]4CCN[C@@H]4C[C@H]3C2)s1
H 2.192 0.164 1.531
H 4.702 -3.379 2.106
C -0.626 0.543 -1.833
H 2.279 -2.842 -2.074
H 2.903 0.942 0.128
N 4.197 -1.474 1.354
H 3.976 -3.800 -0.738
C 0.393 1.094 -0.836
C -3.093 1.297 0.616
H 0.101 -0.776 -3.422
C 1.078 -0.155 -0.299
C 2.392 0.037 0.464
H -3.326 -0.483 3.427
O -3.471 0.295 2.885
O -1.873 0.215 -1.167
H -4.312 2.750 1.766
C 3.538 -3.547 0.229
H 5.580 -2.899 0.664
C -3.813 2.527 0.837
H -0.859 1.244 -2.635
C 2.473 -2.466 0.051
C 1.678 -2.435 -1.257
O -4.291 4.590 -0.428
B -2.940 0.137 1.639
O -2.291 -1.023 1.333
C 1.268 -0.990 -1.570
H 3.139 -4.465 0.658
H -0.753 -1.579 -2.114
C 4.602 -2.879 1.145
H 1.772 -2.522 0.891
H 0.368 -0.685 0.346
H -5.838 4.456 0.942
H 2.077 -0.512 -2.135
H -4.330 5.176 1.558
S -2.878 2.699 -1.570
C -0.041 -0.785 -2.343
C -3.774 3.359 -0.235
H -0.076 1.723 -0.079
C 3.284 -1.184 0.253
H -1.993 -1.000 0.417
H 3.663 -1.418 2.214
H 3.899 -1.035 -0.643
C -2.546 1.267 -0.632
H 0.790 -3.066 -1.173
H -5.347 6.084 0.409
H 1.123 1.704 -1.375
C -4.993 5.100 0.695

## COc1cc(B(O)O)c(O[C@@H]2C[C@@H]3C[C@H]4CCN[C@H]4C[C@@H]3C2)s1, C16H24BNO4S

Vibrational wavenumbers, cm⁻¹: 21, 26, 36, 57, 73, 90, 99, 118, 122, 129, 137, 185, 229, 241, 253, 280, 289, 309, 328, 342, 353, 356, 373, 404, 421, 443, 470, 509, 514, 538, 548, 576, 592, 601, 620, 659, 677, 685, 710, 735, 749, 763, 785, 795, 811, 816, 828, 860, 875, 898, 918, 929, 958, 971, 981, 995, 1019, 1029, 1031, 1044, 1048, 1057, 1072, 1089, 1093, 1102, 1116, 1133, 1161, 1171, 1174, 1184, 1213, 1215, 1220, 1224, 1232, 1252, 1261, 1267, 1273, 1293, 1300, 1319, 1324, 1329, 1332, 1340, 1347, 1355, 1363, 1371, 1380, 1383, 1394, 1399, 1406, 1421, 1442, 1474, 1475, 1476, 1484, 1491, 1496, 1499, 1502, 1510, 1516, 1570, 1608, 3027, 3029, 3031, 3033, 3036, 3037, 3039, 3044, 3050, 3052, 3057, 3065, 3078, 3094, 3096, 3097, 3103, 3106, 3109, 3166, 3235, 3503, 3794, 3857
Zero-point energy: 250.3 kcal/mol
Entropy at 298.15 K (vibrations below 60 cm^-1 counted as 60): 631.6 J/(mol K)
Rotational constants (GHz): 0.466, 0.135, 0.123

47
COc1cc(B(O)O)c(O[C@@H]2C[C@@H]3C[C@H]4CCN[C@H]4C[C@@H]3C2)s1
C -1.625 0.491 0.832
H -1.116 -2.925 0.639
H -2.572 -0.942 3.648
H 0.774 -0.666 2.020
C 1.922 2.004 -3.630
H -0.239 -0.859 -0.119
H -1.178 1.448 -1.102
C 0.030 1.913 1.999
H 0.400 3.157 0.241
H -1.897 2.520 0.092
C -2.150 -1.932 3.460
B 2.638 -0.972 -1.357
S 1.171 2.758 -2.255
C -1.206 1.685 -0.039
H 2.116 -0.490 0.432
H 3.572 1.854 -5.649
C 2.173 0.367 -1.985
C -1.289 -0.848 0.176
H -2.704 0.533 0.996
H 3.466 -2.689 -1.672
O 1.223 1.284 0.030
H -4.181 -2.651 2.971
C -0.942 -1.841 2.518
C -0.124 -0.559 2.632
H 2.453 2.752 -6.707
O 1.912 2.727 -4.770
C 0.148 2.126 0.500
O 2.504 -1.243 -0.025
H -1.627 0.922 2.962
C 2.401 0.766 -3.353
H 2.894 0.127 -4.067
C -0.891 0.688 2.192
H 2.003 1.139 -6.097
H -2.885 -3.813 2.683
N -2.995 -2.286 1.265
H -3.490 -1.406 1.178
C -3.147 -2.753 2.644
H -0.280 -2.684 2.727
O 3.206 -1.910 -2.168
C 1.516 1.345 -1.294
H -1.871 -0.965 -0.741
C -1.553 -2.033 1.092
H 0.223 -0.424 3.660
H 1.010 1.786 2.459
C 2.525 2.069 -5.868
H -0.423 2.806 2.429
H -1.896 -2.377 4.422

## CC(=O)/C=C/[C@@H](O)c1cccs1, C9H10O2S

Vibrational wavenumbers, cm⁻¹: 23, 32, 54, 121, 132, 145, 160, 218, 259, 294, 303, 365, 419, 535, 560, 583, 607, 636, 682, 698, 718, 766, 848, 854, 880, 907, 917, 954, 988, 1014, 1046, 1061, 1100, 1130, 1190, 1194, 1230, 1253, 1304, 1328, 1343, 1393, 1397, 1416, 1473, 1478, 1483, 1576, 1691, 1759, 2988, 3041, 3110, 3166, 3172, 3200, 3206, 3226, 3254, 3838
Zero-point energy: 106.8 kcal/mol
Entropy at 298.15 K (vibrations below 60 cm^-1 counted as 60): 466.1 J/(mol K)
Rotational constants (GHz): 1.729, 0.397, 0.375

22
CC(=O)/C=C/[C@@H](O)c1cccs1
C -2.675 0.902 2.769
H -0.299 -1.595 -0.338
C 0.451 -0.822 -0.221
C -1.487 0.128 2.669
C 1.023 -1.173 -2.578
O 1.609 0.750 1.123
C 0.550 -0.195 1.133
C 1.936 -0.725 -3.688
O 0.191 -2.042 -2.742
S -1.516 1.645 0.613
H 1.962 0.278 -1.182
H 0.762 -0.992 1.857
H -3.386 0.823 3.576
H 1.799 0.342 -3.869
H 1.725 -1.285 -4.593
H -1.183 -0.619 3.388
C -0.754 0.420 1.551
C -2.813 1.768 1.722
C 1.205 -0.489 -1.269
H -3.607 2.473 1.545
H 1.534 1.276 1.923
H 2.975 -0.869 -3.391